## Isomers (computed, gas phase, 298.15 K)

### C14H12FN3 (±0.8 kcal/mol)

isomer                             ΔH relative to the lowest isomer listed (kcal/mol)
N#C[C@@](N)(Cc1ccc(F)cc1)c1ccncc1  0.2
N#C[C@@](N)(Cc1ccncc1)c1ccc(F)cc1  0.0

### C12H14F3N5O2 (±0.9 kcal/mol)

isomer                                              ΔH relative to the lowest isomer listed (kcal/mol)
CN(Cc1nnn([C@@H](CO)OC(F)(F)F)n1)c1ccccc1           23.6
O=C(Nc1nccnn1)[C@@]12CC[C@H](OC(F)(F)F)[C@@H]1CNC2  0.0

### C15H17FN2O4S2 (±1 kcal/mol)

isomer                                                          ΔH relative to the lowest isomer listed (kcal/mol)
CN(CCO)c1cc(NS(=O)(=O)c2ccc(O)cc2S)ccc1F                        33.6
CS[C@@H]1[C@@H](NC(=O)c2ccc(C(=O)O)c(O)c2)CC[C@@]2(S)N[C@@]12F  0.0

### C11H18BrClN2O7S2 (±0.3 kcal/mol)

isomer                                                                   ΔH relative to the lowest isomer listed (kcal/mol)
CCN1C[C@@H](Br)[C@@](O)(S(=O)(=O)N[C@@H]2S[C@](O)(C(=O)OC)O[C@@H]2Cl)C1  6.8
CCN1C[C@@H](Br)[C@@](O)(S(=O)(=O)N[C@H]2S[C@](O)(C(=O)OC)O[C@H]2Cl)C1    4.6
CCN1C[C@@H](Br)[C@](O)(S(=O)(=O)N[C@@H]2S[C@](O)(C(=O)OC)O[C@@H]2Cl)C1   1.3
CCN1C[C@@H](Br)[C@](O)(S(=O)(=O)N[C@@H]2S[C@](O)(C(=O)OC)O[C@H]2Cl)C1    0.0

### C5H5BrN2 (±0.18 kcal/mol)

isomer           ΔH relative to the lowest isomer listed (kcal/mol)
N#CC/C=C\C=N/Br  3.8
N#CC/C=C\C=N\Br  2.7
N#CC/C=C/C=N\Br  0.9
N#CC/C=C/C=N/Br  0.0

### C13H14O (±0.2 kcal/mol)

isomer                     ΔH relative to the lowest isomer listed (kcal/mol)
C=Cc1cccc(/C=C\CC(C)=O)c1  0.3
C=Cc1cccc(/C=C/CC(C)=O)c1  0.0

### C7H10O2S (±0.5 kcal/mol)

isomer                         ΔH relative to the lowest isomer listed (kcal/mol)
C[S@@](=O)/C=C/C=C\[C@@H]1CO1  60.5
CC#C/C=C\CS(C)(=O)=O           40.3
CC(=O)/C=C/C=C/[S@@](C)=O      29.4
CS/C=C\C=C\CC(=O)O             0.0

### C13H17NS (±0.7 kcal/mol)

isomer                            ΔH relative to the lowest isomer listed (kcal/mol)
C=C[C@@H](S/C=C/c1ccccc1)N(C)C    46.3
c1cc2c(c(SCC3CC3)c1)CNCC2         30.3
c1ccc2c(c1)CCN[C@@H]1CCCS[C@H]21  7.5
c1ccc2c(c1)CCN[C@@H]1SCCC[C@H]21  5.0
CSc1c[nH]c2cc(C(C)(C)C)ccc12      0.0